**Computed conformers (isolated molecules, atoms numbered as in the SMILES, hydrogens last, machine-learned potential, ±0.1 kcal/mol)**

**S/N=C/C=C\C1CCC1**

{"conformer": "1", "shape": "H10-S1-N2-C3 -180°; N2-C3-C4-C5 -180°; C4-C5-C6-C7 128°", "energy_above_the_lowest_kcal_per_mol": 0.00}
{"conformer": "2", "shape": "H10-S1-N2-C3 180°; N2-C3-C4-C5 179°; C4-C5-C6-C7 -179°", "energy_above_the_lowest_kcal_per_mol": 1.99}
{"conformer": "3", "shape": "H10-S1-N2-C3 -176°; N2-C3-C4-C5 19°; C4-C5-C6-C7 160°", "energy_above_the_lowest_kcal_per_mol": 2.36}
{"conformer": "4", "shape": "H10-S1-N2-C3 -180°; N2-C3-C4-C5 180°; C4-C5-C6-C7 -54°", "energy_above_the_lowest_kcal_per_mol": 2.83}

**S/N=C\C=C/C1CCC1**

{"conformer": "1", "shape": "H10-S1-N2-C3 -180°; N2-C3-C4-C5 -179°; C4-C5-C6-C7 129°", "energy_above_the_lowest_kcal_per_mol": 0.00}
{"conformer": "2", "shape": "H10-S1-N2-C3 -180°; N2-C3-C4-C5 -180°; C4-C5-C6-C7 54°", "energy_above_the_lowest_kcal_per_mol": 2.88}

**S/N=C\C=C\C1CCC1**

{"conformer": "1", "shape": "H10-S1-N2-C3 -180°; N2-C3-C4-C5 -180°; C4-C5-C6-C7 128°", "energy_above_the_lowest_kcal_per_mol": 0.00}
{"conformer": "2", "shape": "H10-S1-N2-C3 -179°; N2-C3-C4-C5 180°; C4-C5-C6-C7 132°", "energy_above_the_lowest_kcal_per_mol": 0.94}
{"conformer": "3", "shape": "H10-S1-N2-C3 180°; N2-C3-C4-C5 -180°; C4-C5-C6-C7 -53°", "energy_above_the_lowest_kcal_per_mol": 1.73}

**S/N=C/C=C/CCl**

{"conformer": "1", "shape": "H8-S1-N2-C3 -180°; N2-C3-C4-C5 179°; C4-C5-C6-Cl7 -120°", "energy_above_the_lowest_kcal_per_mol": 0.00}
{"conformer": "2", "shape": "H8-S1-N2-C3 -180°; N2-C3-C4-C5 180°; C4-C5-C6-Cl7 0°", "energy_above_the_lowest_kcal_per_mol": 0.68}
{"conformer": "3", "shape": "H8-S1-N2-C3 179°; N2-C3-C4-C5 -6°; C4-C5-C6-Cl7 117°", "energy_above_the_lowest_kcal_per_mol": 2.79}
{"conformer": "4", "shape": "H8-S1-N2-C3 180°; N2-C3-C4-C5 0°; C4-C5-C6-Cl7 0°", "energy_above_the_lowest_kcal_per_mol": 2.91}

**S/N=C/C=C\CCl**

{"conformer": "1", "shape": "H8-S1-N2-C3 -180°; N2-C3-C4-C5 -178°; C4-C5-C6-Cl7 -110°", "energy_above_the_lowest_kcal_per_mol": 0.00}
{"conformer": "2", "shape": "H8-S1-N2-C3 -176°; N2-C3-C4-C5 19°; C4-C5-C6-Cl7 151°", "energy_above_the_lowest_kcal_per_mol": 1.31}
{"conformer": "3", "shape": "H8-S1-N2-C3 -176°; N2-C3-C4-C5 15°; C4-C5-C6-Cl7 -106°", "energy_above_the_lowest_kcal_per_mol": 2.21}

**S/N=C\C=C\CCl**

{"conformer": "1", "shape": "H8-S1-N2-C3 180°; N2-C3-C4-C5 179°; C4-C5-C6-Cl7 -120°", "energy_above_the_lowest_kcal_per_mol": 0.00}
{"conformer": "2", "shape": "H8-S1-N2-C3 -180°; N2-C3-C4-C5 -180°; C4-C5-C6-Cl7 0°", "energy_above_the_lowest_kcal_per_mol": 0.33}
{"conformer": "3", "shape": "H8-S1-N2-C3 177°; N2-C3-C4-C5 11°; C4-C5-C6-Cl7 -1°", "energy_above_the_lowest_kcal_per_mol": 3.01}
{"conformer": "4", "shape": "H8-S1-N2-C3 -2°; N2-C3-C4-C5 -52°; C4-C5-C6-Cl7 -120°", "energy_above_the_lowest_kcal_per_mol": 5.02}